Computed reaction energies (gas phase, 298.15 K, ±3 kJ/mol)

reaction: type; heat of reaction (kJ/mol); ΔG (kJ/mol)
CN(C)c1nnon1 + chlorine (ClCl) = CN(CCl)c1nnon1 + hydrogen chloride (Cl): chlorination of a saturated carbon; -129; -126
CN(C)c1nsc(OC(N)=O)n1 + water (O) = CN(C)c1nsc(OC(=O)O)n1 + ammonia (N): hydrolysis of the C(=O)-N bond; 25; 29
CN(C)c1nsc(OC(N)=O)n1 + water (O) = CN(C)c1nsc(O)n1 + NC(=O)O: hydrolysis of the C(=O)-O bond; -15; -19
CN(C)c1nscc1Br + hydrogen chloride (Cl) = CN(C)c1nscc1Cl + hydrogen bromide (Br): exchange of bromine for chlorine; 6; 6
CN(C)c1nscc1Br + nitric acid (O[N+](=O)[O-]) = CN(C)c1nsc([N+](=O)[O-])c1Br + water (O): nitration of the aromatic ring with nitric acid; -86; -80
CN(C)c1occ2c1CCCC(C(F)(F)F)C2 + methane (C) = CC1CCCc2c(coc2N(C)C)C1 + fluoroform (FC(F)F): exchange of groups with methane; 40; 32
CN(C)c1occ2c1CCCC(C(F)(F)F)C2 + chlorine (ClCl) = CN(C)c1occ2c1CCCC(C(F)(F)F)C2Cl + hydrogen chloride (Cl): chlorination of a saturated carbon; -115; -112